Tautomeric equilibria, calculated (gas phase, 298.15 K, machine-learned potential, ±0.6 kcal/mol)

tautomer A	tautomer B	ΔH (A to B) (kcal/mol)	ΔG (A to B) (kcal/mol)	B at equilibrium (%)
N#Cc1ncc(-c2ccccc2)[nH]1	N#Cc1nc(-c2ccccc2)c[nH]1	-0.8	-0.7	76